Calculated positions (bohr), molecules relaxed and distorted. Atoms in the order of the SMILES, hydrogens last

C=COCc1ccc(C#N)cc1

0.0444 hartree higher:
atom x y z
C1 -3.444 -1.808 3.697
C2 -4.936 -1.807 1.616
O3 -4.411 -2.233 -0.910
C4 -1.736 -3.001 -1.208
C5 0.054 -0.835 -1.174
C6 -0.627 1.639 -1.396
C7 0.932 3.502 -1.367
C8 3.559 3.044 -0.771
C9 5.517 5.041 -0.696
N10 6.937 6.785 -0.493
C11 4.424 0.508 -0.460
C12 2.607 -1.383 -0.537
H13 -4.374 -1.497 5.322
H14 -1.520 -2.186 3.620
H15 -6.969 -1.556 1.548
H16 -1.615 -3.917 -3.166
H17 -1.236 -4.466 0.150
H18 -2.632 2.003 -1.810
H19 0.251 5.567 -1.647
H20 6.332 0.157 0.089
H21 3.305 -3.391 -0.221

Relaxed:
atom x y z
C1 -3.562 -1.895 3.594
C2 -4.999 -1.879 1.527
O3 -4.286 -2.350 -0.896
C4 -1.736 -3.058 -1.267
C5 0.096 -0.885 -1.052
C6 -0.685 1.591 -1.480
C7 1.034 3.565 -1.349
C8 3.563 3.066 -0.797
C9 5.349 5.103 -0.671
N10 6.792 6.744 -0.575
C11 4.361 0.590 -0.364
C12 2.623 -1.366 -0.487
H13 -4.448 -1.502 5.384
H14 -1.554 -2.249 3.576
H15 -6.996 -1.468 1.598
H16 -1.673 -3.831 -3.172
H17 -1.219 -4.559 0.056
H18 -2.649 1.964 -1.894
H19 0.433 5.489 -1.674
H20 6.319 0.219 0.076
H21 3.238 -3.285 -0.135

NC(=O)CCCc1cccs1

0.0070 hartree higher:
atom x y z
N1 -4.264 3.010 -0.827
C2 -4.309 0.485 -0.355
O3 -5.688 -0.400 1.283
C4 -2.534 -1.044 -1.943
C5 -1.473 -3.305 -0.620
C6 0.168 -2.524 1.739
C7 2.195 -0.756 1.098
C8 2.482 1.734 1.775
C9 4.678 2.877 0.765
C10 6.118 1.271 -0.611
S11 4.708 -1.729 -0.792
H12 -5.480 4.129 0.181
H13 -3.045 3.802 -1.930
H14 -3.566 -1.679 -3.605
H15 -0.960 0.127 -2.677
H16 -0.269 -4.411 -1.926
H17 -2.973 -4.541 0.036
H18 0.891 -4.290 2.587
H19 -1.122 -1.659 3.096
H20 1.140 2.646 3.066
H21 5.172 4.847 1.199
H22 7.904 1.631 -1.600

Relaxed:
atom x y z
N1 -4.309 3.011 -0.845
C2 -4.268 0.492 -0.347
O3 -5.614 -0.458 1.258
C4 -2.496 -1.051 -1.985
C5 -1.436 -3.322 -0.576
C6 0.143 -2.575 1.731
C7 2.247 -0.787 1.118
C8 2.493 1.686 1.822
C9 4.695 2.866 0.822
C10 6.086 1.265 -0.641
S11 4.726 -1.672 -0.800
H12 -5.420 4.116 0.224
H13 -3.018 3.811 -1.972
H14 -3.592 -1.686 -3.614
H15 -0.972 0.138 -2.703
H16 -0.283 -4.429 -1.880
H17 -2.993 -4.513 0.051
H18 0.895 -4.281 2.614
H19 -1.077 -1.667 3.120
H20 1.136 2.619 3.029
H21 5.224 4.802 1.184
H22 7.836 1.639 -1.610